Effects of one substituent (computed, isolated molecules, 298.15 K, ±0.5 kcal/mol):

Bond dissociation enthalpy:

substituent: molecule | product | bond dissociation enthalpy (kcal/mol)
- tert-butyl: CC(C)(C)N1CCC(Cc2ccccc2)C1 | CC(C)(C)N1[CH]CC(Cc2ccccc2)C1 + [H] | 88.7
- vinyl: C=CN1CCC(Cc2ccccc2)C1 | C=CN1[CH]CC(Cc2ccccc2)C1 + [H] | 88.9
- H: c1ccc(CC2CCNC2)cc1 | [CH]1CC(Cc2ccccc2)CN1 + [H] | 90.5
- methylthio: CSN1CCC(Cc2ccccc2)C1 | CSN1[CH]CC(Cc2ccccc2)C1 + [H] | 90.5
- dimethylamino: CN(C)N1CCC(Cc2ccccc2)C1 | CN(C)N1[CH]CC(Cc2ccccc2)C1 + [H] | 90.7
- aminomethyl: NCN1CCC(Cc2ccccc2)C1 | NCN1[CH]CC(Cc2ccccc2)C1 + [H] | 90.7
- isopropyl: CC(C)N1CCC(Cc2ccccc2)C1 | CC(C)N1[CH]CC(Cc2ccccc2)C1 + [H] | 90.7
- ethyl: CCN1CCC(Cc2ccccc2)C1 | CCN1[CH]CC(Cc2ccccc2)C1 + [H] | 90.9
- methyl: CN1CCC(Cc2ccccc2)C1 | CN1[CH]CC(Cc2ccccc2)C1 + [H] | 90.9
- acetyl: CC(=O)N1CCC(Cc2ccccc2)C1 | CC(=O)N1[CH]CC(Cc2ccccc2)C1 + [H] | 90.9
- cyclopropyl: c1ccc(CC2CCN(C3CC3)C2)cc1 | [CH]1CC(Cc2ccccc2)CN1C1CC1 + [H] | 91.0
- amino: NN1CCC(Cc2ccccc2)C1 | NN1[CH]CC(Cc2ccccc2)C1 + [H] | 91.4
- acetamido: CC(=O)NN1CCC(Cc2ccccc2)C1 | CC(=O)NN1[CH]CC(Cc2ccccc2)C1 + [H] | 91.8
- nitro: O=[N+]([O-])N1CCC(Cc2ccccc2)C1 | O=[N+]([O-])N1[CH]CC(Cc2ccccc2)C1 + [H] | 92.2
- carboxy: O=C(O)N1CCC(Cc2ccccc2)C1 | O=C(O)N1[CH]CC(Cc2ccccc2)C1 + [H] | 92.4
- cyano: N#CN1CCC(Cc2ccccc2)C1 | N#CN1[CH]CC(Cc2ccccc2)C1 + [H] | 92.9
- acetoxy: CC(=O)ON1CCC(Cc2ccccc2)C1 | CC(=O)ON1[CH]CC(Cc2ccccc2)C1 + [H] | 93.2
- methylsulfonyl: CS(=O)(=O)N1CCC(Cc2ccccc2)C1 | CS(=O)(=O)N1[CH]CC(Cc2ccccc2)C1 + [H] | 93.2
- methoxy: CON1CCC(Cc2ccccc2)C1 | CON1[CH]CC(Cc2ccccc2)C1 + [H] | 93.3
- trifluoromethyl: FC(F)(F)N1CCC(Cc2ccccc2)C1 | FC(F)(F)N1[CH]CC(Cc2ccccc2)C1 + [H] | 93.3

- isopropenyl: C=C(C)CCC=O | C=C(C)[CH]CC=O + [H] | 87.3
- 4-nitrophenyl: O=CCCc1ccc([N+](=O)[O-])cc1 | O=CC[CH]c1ccc([N+](=O)[O-])cc1 + [H] | 87.7
- 4-methylphenyl: Cc1ccc(CCC=O)cc1 | Cc1ccc([CH]CC=O)cc1 + [H] | 88.1
- phenyl: O=CCCc1ccccc1 | O=CC[CH]c1ccccc1 + [H] | 88.4
- 4-pyridyl: O=CCCc1ccncc1 | O=CC[CH]c1ccncc1 + [H] | 88.8
- ethynyl: C#CCCC=O | C#C[CH]CC=O + [H] | 89.5
- formyl: O=CCCC=O | O=C[CH]CC=O + [H] | 92.1
- cyano: N#CCCC=O | N#C[CH]CC=O + [H] | 93.5
- acetyl: CC(=O)CCC=O | CC(=O)[CH]CC=O + [H] | 93.6
- carbamoyl: NC(=O)CCC=O | NC(=O)[CH]CC=O + [H] | 95.5
- phenoxy: O=CCCOc1ccccc1 | O=CC[CH]Oc1ccccc1 + [H] | 96.4
- 2-hydroxyethyl: O=CCCCCO | O=CC[CH]CCO + [H] | 96.8
- oxiranyl: O=CCCC1CO1 | O=CC[CH]C1CO1 + [H] | 97.8
- trimethylsilyl: C[Si](C)(C)CCC=O | C[Si](C)(C)[CH]CC=O + [H] | 97.8
- cyclobutyl: O=CCCC1CCC1 | O=CC[CH]C1CCC1 + [H] | 98.5
- isopropyl: CC(C)CCC=O | CC(C)[CH]CC=O + [H] | 99.3
- methoxymethyl: COCCCC=O | COC[CH]CC=O + [H] | 100.3
- carboxymethyl: O=CCCCC(=O)O | O=CC[CH]CC(=O)O + [H] | 100.3
- cyanomethyl: N#CCCCC=O | N#CC[CH]CC=O + [H] | 100.8
- H: CCC=O | [CH2]CC=O + [H] | 101.7

Proton affinity:

substituent: molecule | product | proton affinity (kcal/mol)
- bromo: O=C(O)CC(=S)CBr | O=C(O)CC(=[SH+])CBr | 198.1
- H: CC(=S)CC(=O)O | CC(=[SH+])CC(=O)O | 198.2
- phenoxy: O=C(O)CC(=S)COc1ccccc1 | O=C(O)CC(=[SH+])COc1ccccc1 | 201.7
- cyclobutyl: O=C(O)CC(=S)CC1CCC1 | O=C(O)CC(=[SH+])CC1CCC1 | 203.6
- acetyl: CC(=O)CC(=S)CC(=O)O | CC(=O)CC(=[SH+])CC(=O)O | 204.1
- methyl: CCC(=S)CC(=O)O | CCC(=[SH+])CC(=O)O | 204.4
- benzyl: O=C(O)CC(=S)CCc1ccccc1 | O=C(O)CC(=[SH+])CCc1ccccc1 | 209.1